Conformers (computed, gas phase, atoms numbered as in the SMILES, hydrogens last, from a machine-learned potential, ±0.4 kJ/mol)

CC#C[C@H]1C[C@H]1/C=C\C:

conformer: shape; ΔE (kJ/mol)
- 1: C5-C6-C7-C8 -76°; 0.00
- 2: C5-C6-C7-C8 -76°; 0.05
- 3: C5-C6-C7-C8 151°; 0.40

CC#C[C@H]1C[C@@H]1/C=C/C:

- 1: C5-C6-C7-C8 22°; 0.00
- 2: C5-C6-C7-C8 -97°; 1.58

CC#C[C@H]1C[C@@H]1/C=C\C:

- 1: C5-C6-C7-C8 -143°; 0.00
- 2: C5-C6-C7-C8 55°; 1.39

N#CC(N)(CO)CO:

conformer: shape | ΔE (kJ/mol)
- 1: C2-C3-N4-H9 43°; C2-C3-C5-O6 -177°; C3-C5-O6-H13 45°; C2-C3-C7-O8 67°; C3-C7-O8-H16 178°; hydrogen bond O6-H···N4 2.24 Å | 0.00
- 2: C2-C3-N4-H9 -62°; C2-C3-C5-O6 -50°; C3-C5-O6-H13 -53°; C2-C3-C7-O8 59°; C3-C7-O8-H16 -72°; hydrogen bond O6-H···O8 2.06 Å | 4.56
- 3: C2-C3-N4-H9 75°; C2-C3-C5-O6 -180°; C3-C5-O6-H13 -167°; C2-C3-C7-O8 -64°; C3-C7-O8-H16 73° | 7.62
- 4: C2-C3-N4-H9 -174°; C2-C3-C5-O6 169°; C3-C5-O6-H13 58°; C2-C3-C7-O8 176°; C3-C7-O8-H16 168°; hydrogen bond O6-H···O8 2.01 Å | 8.62
- 5: C2-C3-N4-H9 -167°; C2-C3-C5-O6 -60°; C3-C5-O6-H13 70°; C2-C3-C7-O8 -60°; C3-C7-O8-H16 -45°; hydrogen bond O8-H···N4 2.29 Å | 8.64

COCc1cc(F)c[nH]1:

- 1: C1-O2-C3-C4 -69°; O2-C3-C4-C5 135° | 0.00
- 2: C1-O2-C3-C4 179°; O2-C3-C4-C5 -179° | 4.07
- 3: C1-O2-C3-C4 -61°; O2-C3-C4-C5 -69° | 7.69

O=C(O)/C=C/C(=O)OCCO:

- 1: O1-C2-O3-H12 0°; O1-C2-C4-C5 0°; C4-C5-C6-O7 2°; C5-C6-O8-C9 -177°; C6-O8-C9-C10 -70°; hydrogen bond O11-H···O7 1.93 Å | 0.00
- 2: O1-C2-O3-H12 0°; O1-C2-C4-C5 -179°; C4-C5-C6-O7 -1°; C5-C6-O8-C9 -176°; C6-O8-C9-C10 -72°; hydrogen bond O11-H···O7 1.93 Å | 1.46
- 3: O1-C2-O3-H12 0°; O1-C2-C4-C5 -178°; C4-C5-C6-O7 2°; C5-C6-O8-C9 -177°; C6-O8-C9-C10 -69°; hydrogen bond O11-H···O7 1.94 Å | 1.51
- 4: O1-C2-O3-H12 0°; O1-C2-C4-C5 179°; C4-C5-C6-O7 -178°; C5-C6-O8-C9 -180°; C6-O8-C9-C10 180° | 4.23
- 5: O1-C2-O3-H12 0°; O1-C2-C4-C5 0°; C4-C5-C6-O7 0°; C5-C6-O8-C9 179°; C6-O8-C9-C10 -175° | 7.00